Calculated positions (Å), a relaxed molecule. Atoms in the order of the SMILES, hydrogens last

**CO[C@H]1C[C@H]1/C=C/S**

Double bond: C6=C7

Angles: C1–O2–C3 111°, O2–C3–C4 116°, O2–C3–C5 119°, C4–C3–C5 61°, C3–C4–C5 61°, C3–C5–C4 58°, C3–C5–C6 119°, C4–C5–C6 119°, C5–C6–C7 123°, C6–C7–S8 122°

C6=C7 E: C5 and S8 on opposite sides

| atom | x (Å) | y (Å) | z (Å) |
| --- | --- | --- | --- |
| C1 | 1.751 | -0.183 | 1.578 |
| O2 | 1.908 | 0.070 | 0.193 |
| C3 | 1.084 | 1.105 | -0.227 |
| C4 | 0.692 | 1.092 | -1.654 |
| C5 | -0.354 | 0.791 | -0.590 |
| C6 | -0.843 | -0.588 | -0.451 |
| C7 | -2.114 | -0.895 | -0.177 |
| S8 | -2.680 | -2.562 | -0.176 |
| H9 | 2.014 | 0.700 | 2.166 |
| H10 | 0.724 | -0.472 | 1.809 |
| H11 | 2.424 | -0.996 | 1.831 |
| H12 | 1.274 | 2.058 | 0.256 |
| H13 | 0.626 | 2.029 | -2.186 |
| H14 | 1.038 | 0.247 | -2.231 |
| H15 | -1.079 | 1.569 | -0.394 |
| H16 | -0.117 | -1.382 | -0.588 |
| H17 | -2.861 | -0.124 | -0.037 |
| H18 | -3.489 | -2.461 | 0.885 |